**Computed bond strengths (gas phase, 298.15 K, machine-learned potential, ±0.02 eV)**

N#Cc1ccc(C(=O)O)[nH]1:

bond	radicals formed	bond dissociation enthalpy (eV)
C-C	[C]#N + O=C(O)c1cc[c][nH]1	6.036
C-C	N#Cc1cc[c][nH]1 + O=[C]O	5.023
C-O	N#Cc1ccc([C]=O)[nH]1 + [OH]	4.801
C-H	N#Cc1[c]cc(C(=O)O)[nH]1 + [H]	5.241
C-H	N#Cc1c[c]c(C(=O)O)[nH]1 + [H]	5.249
O-H	N#Cc1ccc(C([O])=O)[nH]1 + [H]	4.876
N-H	N#CC1=CC=C(C(=O)O)[N]1 + [H]	4.400

N#Cc1ccc(Cl)[nH]1:

bond	radicals formed	bond dissociation enthalpy (eV)
C-C	[C]#N + Clc1cc[c][nH]1	6.105
C-Cl	N#Cc1cc[c][nH]1 + [Cl]	4.384
C-H	N#Cc1[c]cc(Cl)[nH]1 + [H]	5.233
C-H	N#Cc1c[c]c(Cl)[nH]1 + [H]	5.267
N-H	N#CC1=CC=C(Cl)[N]1 + [H]	3.953

NC(=O)c1ccc(-c2ccccc2)[nH]1:

bond	radicals formed	bond dissociation enthalpy (eV)
C-N	[NH2] + O=[C]c1ccc(-c2ccccc2)[nH]1	4.314
C-C	N[C]=O + [c]1ccc(-c2ccccc2)[nH]1	4.896
C-C	NC(=O)c1cc[c][nH]1 + [c]1ccccc1	5.490
N-H	[NH]C(=O)c1ccc(-c2ccccc2)[nH]1 + [H]	4.782
C-H	NC(=O)c1[c]cc(-c2ccccc2)[nH]1 + [H]	5.148
C-H	NC(=O)c1c[c]c(-c2ccccc2)[nH]1 + [H]	5.167
C-H	NC(=O)c1ccc(-c2[c]cccc2)[nH]1 + [H]	4.857
C-H	NC(=O)c1ccc(-c2c[c]ccc2)[nH]1 + [H]	4.889
C-H	NC(=O)c1ccc(-c2cc[c]cc2)[nH]1 + [H]	4.904
N-H	NC(=O)C1=CC=C(c2ccccc2)[N]1 + [H]	3.840